Vibrations of C=C[C@H]1CC[C@H](Cl)[C@@H]2CCC[C@@]12[Si](C)(C)C, C14H25ClSi, computed (isolated molecules, harmonic)

Frequencies (harmonic, cm-1): 60, 78, 86, 108, 130, 159, 167, 182, 191, 202, 211, 222, 228, 241, 255, 258, 272, 293, 324, 339, 359, 386, 401, 460, 489, 533, 621, 642, 654, 661, 687, 688, 693, 716, 742, 771, 774, 784, 828, 856, 860, 866, 872, 887, 914, 917, 935, 954, 986, 1015, 1023, 1030, 1042, 1061, 1075, 1100, 1130, 1141, 1161, 1203, 1213, 1234, 1244, 1266, 1283, 1284, 1291, 1296, 1296, 1306, 1322, 1324, 1330, 1336, 1361, 1371, 1378, 1390, 1410, 1460, 1463, 1465, 1469, 1472, 1476, 1485, 1488, 1497, 1502, 1513, 1528, 1684, 2943, 3006, 3022, 3025, 3029, 3030, 3043, 3058, 3061, 3069, 3088, 3093, 3096, 3099, 3101, 3108, 3110, 3118, 3126, 3132, 3134, 3138, 3140, 3142, 3230
Zero-point energy: 948 kJ/mol
Entropy at 298.15 K (vibrations below 60 cm^-1 counted as 60): 559.2 J/(mol K)
Rotational constants (GHz): 0.485, 0.447, 0.374